A relaxed molecule, calculated positions (Å). Atoms in the order of the SMILES, hydrogens last

OB(O)C1=C[C@H]2C=CC[C@@H]1C2

| atom | x (Å) | y (Å) | z (Å) |
| --- | --- | --- | --- |
| O1 | -3.270 | -0.702 | -0.623 |
| B2 | -2.404 | 0.016 | 0.146 |
| O3 | -2.915 | 1.063 | 0.869 |
| C4 | -0.904 | -0.380 | 0.174 |
| C5 | -0.337 | -1.322 | -0.600 |
| C6 | 1.168 | -1.340 | -0.397 |
| C7 | 1.754 | -0.287 | -1.318 |
| C8 | 1.559 | 1.008 | -1.048 |
| C9 | 0.778 | 1.478 | 0.152 |
| C10 | 0.203 | 0.305 | 0.968 |
| C11 | 1.258 | -0.805 | 1.038 |
| H12 | -4.164 | -0.363 | -0.555 |
| H13 | -2.252 | 1.515 | 1.390 |
| H14 | -0.858 | -1.914 | -1.340 |
| H15 | 1.630 | -2.312 | -0.548 |
| H16 | 2.298 | -0.593 | -2.200 |
| H17 | 1.958 | 1.766 | -1.710 |
| H18 | -0.028 | 2.139 | -0.183 |
| H19 | 1.428 | 2.087 | 0.786 |
| H20 | -0.115 | 0.652 | 1.954 |
| H21 | 0.956 | -1.571 | 1.753 |
| H22 | 2.254 | -0.441 | 1.289 |